Geometry (computed, isolated molecules, Å, at the energy minimum)

CC(=O)N[C@@H]1C=C[C@@H]([S@](C)=O)C=C1, C9H13NO2S:

26
CC(=O)N[C@@H]1C=C[C@@H]([S@](C)=O)C=C1
H 0.2767 2.1868 -3.9311
C 1.3154 2.0293 -3.6494
C -1.3980 -0.0314 1.7758
H 1.4663 1.4689 0.5294
C -0.1986 0.8434 1.6518
H 0.9862 -1.5442 2.5054
O -2.4565 -1.9746 3.2756
H -2.2759 0.5524 2.0681
H 0.2915 -2.8776 3.4682
H -2.5866 -1.4516 0.5973
N 0.3276 0.7439 -1.8372
S -1.2411 -1.1258 3.2620
H -0.2068 -2.6671 1.7660
H 1.2175 -0.7170 -0.7384
C 0.5986 0.8235 0.5825
C -0.8994 -0.8541 -0.5075
H -1.1527 -1.4662 -1.3645
H 1.8658 1.6268 -4.4953
C -1.6963 -0.8381 0.5625
H 1.7634 2.9854 -3.3849
C 1.4775 1.0894 -2.4817
C 0.3598 -0.0505 -0.6153
H -0.5216 1.2341 -2.0571
C 0.1033 -2.1579 2.6758
O 2.5654 0.6634 -2.1364
H 0.0187 1.5088 2.4782

Rotational constants (GHz): 2.150, 0.307, 0.300

CC(=O)N1CC[C@H]2[C@@H](/C=C/CN(C)[C@H]3CS[C@@H](C#N)O3)CCC[C@H]21, C18H27N3O2S:

51
CC(=O)N1CC[C@H]2[C@@H](/C=C/CN(C)[C@H]3CS[C@@H](C#N)O3)CCC[C@H]21
S -1.5527 4.8172 -1.4107
H -2.4351 3.9822 0.6872
H 0.0996 -3.2301 -1.6333
H 2.3748 -3.9203 -0.3032
C -2.4446 -3.5467 -1.1227
N -1.6013 -2.6350 -0.5838
C 2.3166 0.1772 -0.0688
C -0.6488 -0.7673 0.4866
H -2.6454 -1.5596 0.9162
O -2.0350 -4.5684 -1.6606
N 1.5580 3.5256 0.6898
H 2.2178 -4.2351 1.4156
H 1.1329 3.7443 2.7193
O -0.7064 2.9445 0.2407
C -1.9869 -1.3805 0.0657
H -0.0508 4.6992 1.0995
C 0.2133 4.7172 -1.0301
C 2.2654 -2.1377 0.8890
C -3.9154 -3.2245 -1.0155
H 0.6249 5.7201 -0.9575
H 3.2983 2.5681 0.1479
N -3.4592 1.6283 -1.1301
C -1.9177 3.5066 -0.1495
H -2.5104 -0.7262 -0.6329
C -2.7734 2.4565 -0.7057
H 0.0612 -4.7241 0.2286
H 1.8075 -1.8038 1.8250
H -4.1374 -2.2472 -1.4434
C 1.7058 1.2957 -0.4612
H 2.3369 -1.6204 -1.1548
C 0.3665 -3.7015 0.4482
H 1.0657 2.0602 2.1624
C 0.3279 -1.3428 -0.5460
H 0.7242 4.1592 -1.8079
H -0.6884 0.3191 0.4904
C 1.5896 3.0140 2.0531
H 2.6267 2.8754 2.3539
C 1.8263 -1.2312 -0.2629
C -0.1547 -2.7943 -0.6667
H -0.1160 -3.4176 1.3878
H 3.3462 -2.0480 1.0176
C 2.2866 2.6647 -0.2491
C 0.2887 4.0111 0.3180
C 1.8757 -3.5839 0.6106
H -4.2279 -3.2050 0.0286
H 2.3741 3.1914 -1.1986
H -0.3773 -1.0948 1.4909
H 3.2874 0.2667 0.4159
H 0.7394 1.2502 -0.9469
H -4.4699 -3.9926 -1.5430
H 0.1169 -0.8560 -1.5037

Rotational constants (GHz): 0.325, 0.139, 0.105

Oc1ncc(CCc2cncc3scnc23)cc1C[C@H](O)C(F)F, C16H15F2N3O2S:

39
Oc1ncc(CCc2cncc3scnc23)cc1C[C@H](O)C(F)F
O 1.0415 1.1080 -2.3379
H -2.6059 0.3374 2.9655
H -1.6320 -1.0101 2.3958
H 1.6742 1.1973 -1.6084
N 1.0888 -1.7405 3.3163
S 3.1281 -2.6904 2.0167
H -3.2037 2.6869 -2.7435
C -0.4976 0.7623 2.8764
C -1.4462 -0.1652 -0.1772
H -0.3664 0.4809 3.9208
H -1.1128 0.2266 -3.5462
C 1.9084 -2.7404 3.2487
N -3.0355 2.0454 -0.6208
C 1.2015 1.1481 1.0444
H 0.8958 -0.7689 -1.4783
C -0.8669 -0.3085 -2.6304
C -1.7633 0.0709 2.3261
F 2.7312 -0.9459 -3.1869
F 1.0103 -2.2104 -3.6430
C 1.4048 -0.8191 2.3340
C 2.8767 -0.3269 0.4714
H 1.8612 -3.5863 3.9181
H 1.3070 -0.4154 -4.4729
H -0.8260 -1.0375 -0.0009
C -1.5997 0.3062 -1.4696
N 2.2343 0.8120 0.2442
H 3.6878 -0.5801 -0.1985
C -2.8356 1.5787 0.6180
C 0.6379 -0.2375 -2.4005
C -2.0488 0.4755 0.9088
H -1.1615 -1.3509 -2.7577
C 0.7267 0.3846 2.0993
C -2.4255 1.4283 -1.6172
C 1.4104 -0.9155 -3.5110
O -2.6301 1.9212 -2.8589
C 2.4924 -1.1648 1.5177
H -0.6349 1.8434 2.8281
H 0.7083 2.0799 0.7965
H -3.3349 2.1207 1.4129

Rotational constants (GHz): 0.278, 0.198, 0.133

NC(=O)c1nc(C(F)(F)F)nc2c1C[C@H](Cl)C2, C9H7ClF3N3O:

24
NC(=O)c1nc(C(F)(F)F)nc2c1C[C@H](Cl)C2
Cl -2.3946 0.5302 -2.7810
F -1.9978 -0.3389 3.5776
N 2.5125 2.2690 0.8622
H 3.2810 2.8882 0.6869
N 0.5786 0.5443 1.5319
H -2.6084 -1.7231 -1.2176
H -1.1411 -1.3076 -3.5041
C 0.1345 -0.0393 -0.7207
C 0.8568 0.6648 0.2212
C 1.9797 1.5869 -0.1674
H 0.3385 0.8555 -2.6933
H -1.0984 -2.6105 -1.4568
C -0.3908 -0.2865 1.8629
C -1.5374 -1.6137 -1.3584
F -0.3045 -1.6570 3.7624
C -0.6925 -0.4491 3.3432
N -1.1397 -1.0404 1.0538
C -1.1603 -0.7564 -2.5709
F -0.0643 0.4586 4.0805
H 1.0104 -0.7570 -2.5290
C 0.1883 -0.1074 -2.2177
C -0.8617 -0.8917 -0.2309
O 2.3410 1.6733 -1.3276
H 2.1704 2.1078 1.7927

Rotational constants (GHz): 0.568, 0.303, 0.220

BrN1CCN(c2ccccc2)CC1, C10H13BrN2:

26
BrN1CCN(c2ccccc2)CC1
H -2.1877 -0.1484 1.2419
H 3.1621 -1.6283 -0.8419
N 0.1693 -0.3774 0.0822
H -1.6384 -1.2787 -0.4648
H -2.1595 4.1078 1.6917
H -0.6598 -0.7267 -1.8319
C -0.4282 3.2421 0.7626
C -1.6821 3.2004 1.3519
H -0.5945 -3.1710 -1.6701
Br 2.0999 -4.1754 -1.6257
H 1.6364 0.2157 -1.3346
H -0.0491 -3.0795 0.0223
C -1.7009 0.8026 1.0785
C 2.1378 -1.6895 -0.4799
C -0.0245 -2.5817 -0.9544
C -2.3150 1.9685 1.5047
C -0.4371 0.8371 0.4728
H 0.0790 4.1881 0.6334
C -0.6210 -1.1914 -0.8367
C 0.1904 2.0753 0.3177
N 1.3448 -2.4418 -1.4530
H -3.2866 1.9137 1.9758
H 2.1334 -2.1735 0.5038
H 1.1586 2.1448 -0.1535
H 2.1252 0.2619 0.3720
C 1.5474 -0.2948 -0.3647

Rotational constants (GHz): 2.617, 0.214, 0.202